Proton affinities of Sc1ccc(Cl)nn1, computed (isolated molecules, 298.15 K, machine-learned potential, ±1.9 kJ/mol):

ion formed	atom	proton affinity (kJ/mol)
Sc1ccc(Cl)[nH+]n1	N	895
Sc1ccc(Cl)n[nH+]1	N	892
[SH2+]c1ccc(Cl)nn1	S	737